Computed isomers (isolated molecules, 298.15 K)

C13H9ClN2S (±0.7 kcal/mol)

{"isomer": "Clc1ccc(-c2cc(-c3cccs3)[nH]n2)cc1", "relative_enthalpy_kcal_per_mol": 0.0}
{"isomer": "Clc1ccsc1Cc1cccc2ccnnc12", "relative_enthalpy_kcal_per_mol": 14.7}

C7H8F3NO (±0.2 kcal/mol)

{"isomer": "C=C/C=C(\\C(=O)CN)C(F)(F)F", "relative_enthalpy_kcal_per_mol": 0.0}
{"isomer": "C=C/C=C(/C(=O)CN)C(F)(F)F", "relative_enthalpy_kcal_per_mol": 1.1}